Torsional energies (computed, gas phase, the rest relaxed at each angle, atoms numbered as in the SMILES, hydrogens last, ±0.1 kcal/mol)

**O=[N+]([O-])/C=C/C(F)F**

C4-C5-C6-F7 angle (degrees): torsional energy (kcal/mol)
- 0: 0.0
- 60: 1.9
- 120: 0.0
- 180: 2.0
- 240: 0.0
- 300: 1.9

**Fc1ccc(/C=C/CCl)cc1**

C4-C5-C6-C7 angle (degrees): torsional energy (kcal/mol)
- 0: 0.0
- 60: 2.0
- 120: 2.0
- 180: 0.0
- 240: 2.0
- 300: 2.0

**C=C=COC(C)=O**

C2-C3-O4-C5 angle (degrees): torsional energy (kcal/mol)
- 0: 2.6
- 60: 2.8
- 120: 1.6
- 180: 0.0
- 240: 1.6
- 300: 2.8

**CC#CC=C=CCC(F)(F)F**

C6-C7-C8-F9 angle (degrees): torsional energy (kcal/mol)
- 0: 3.8
- 60: 0.0
- 120: 3.8
- 180: 0.0
- 240: 3.8
- 300: 0.0

**O=CC[N+](=O)[O-]**

O1-C2-C3-N4 angle (degrees): torsional energy (kcal/mol)
- 0: 0.8
- 60: 3.0
- 120: 0.9
- 180: 0.1
- 240: 0.9
- 300: 3.0

**CC/C=C/O**

C1-C2-C3-C4 angle (degrees): torsional energy (kcal/mol)
- 0: 0.5
- 60: 2.3
- 120: 0.0
- 180: 2.4
- 240: 0.0
- 300: 2.3